## Reaction energies, computed (gas phase, 298.15 K, ±0.02 eV)

reaction	reaction enthalpy (eV)
N#CCC1CCCC1 (cyanomethylcyclopentane) + C (methane) = C#N (hydrogen cyanide) + CCC1CCCC1 (ethylcyclopentane)	0.473
N#CCC1CCCC1 (cyanomethylcyclopentane) + ClCl (chlorine) = N#CC(Cl)C1CCCC1 + Cl (hydrogen chloride)	-1.058
N#CCC1CCCC1 (cyanomethylcyclopentane) + O (water) = NC(=O)CC1CCCC1	-0.708
N#CCC1CCCC1 (cyanomethylcyclopentane) + C (methane) = CC#N (acetonitrile) + CC1CCCC1 (methylcyclopentane)	0.115